# Proton affinities, calculated (isolated molecules, 298.15 K, machine-learned potential, ±2 kJ/mol)

## OC(=CC1CCC1)CS

| ion formed | atom | proton affinity (kJ/mol) |
| --- | --- | --- |
| OC(=CC1CCC1)C[SH2+] | S | 814.0 |
| [OH2+]C(=CC1CCC1)CS | O | 789.1 |

## OC(=CCF)Cc1ccc(C(F)(F)F)cc1

| ion formed | atom | proton affinity (kJ/mol) |
| --- | --- | --- |
| [OH2+]C(=CCF)Cc1ccc(C(F)(F)F)cc1 | O | 785.2 |

## OC(=CCl)CBr

| ion formed | atom | proton affinity (kJ/mol) |
| --- | --- | --- |
| [OH2+]C(=CCl)CBr | O | 730.5 |

## OC(=CCl)COc1ccccc1

| ion formed | atom | proton affinity (kJ/mol) |
| --- | --- | --- |
| OC(=CCl)C[OH+]c1ccccc1 | O | 804.1 |

## OC(=CF)C[SiH3]

| ion formed | atom | proton affinity (kJ/mol) |
| --- | --- | --- |
| [OH2+]C(=CF)C[SiH3] | O | 730.8 |

## OC(=COC(F)(F)F)CC1CCC1

| ion formed | atom | proton affinity (kJ/mol) |
| --- | --- | --- |
| [OH2+]C(=COC(F)(F)F)CC1CCC1 | O | 752.9 |
| OC(=C[OH+]C(F)(F)F)CC1CCC1 | O | 718.4 |

## OC(=COC(F)(F)F)COC(F)(F)F

| ion formed | atom | proton affinity (kJ/mol) |
| --- | --- | --- |
| [OH2+]C(=COC(F)(F)F)COC(F)(F)F | O | 721.0 |
| OC(=COC(F)(F)F)C[OH+]C(F)(F)F | O | 703.4 |
| OC(=C[OH+]C(F)(F)F)COC(F)(F)F | O | 689.0 |

## OC(=Cc1ccc(F)cc1)CCCl

| ion formed | atom | proton affinity (kJ/mol) |
| --- | --- | --- |
| [OH2+]C(=Cc1ccc(F)cc1)CCCl | O | 794.9 |